## Conformers (calculated, isolated molecules, atoms numbered as in the SMILES, hydrogens last, ±0.004 eV)

### CCO[C@@H]1C[C@@]23CCC[C@H]2NCC[C@@H]13

{"conformer": "1", "shape": "C1-C2-O3-C4 -179°; C2-O3-C4-C5 177°", "relative_energy_ev": 0.000}
{"conformer": "2", "shape": "C1-C2-O3-C4 178°; C2-O3-C4-C5 -81°", "relative_energy_ev": 0.016}
{"conformer": "3", "shape": "C1-C2-O3-C4 -178°; C2-O3-C4-C5 177°; C5 on C6 axial; C7 on C6 equatorial; C9 on C10 equatorial; C4 on C14 axial", "relative_energy_ev": 0.049}
{"conformer": "4", "shape": "C1-C2-O3-C4 -180°; C2-O3-C4-C5 -78°", "relative_energy_ev": 0.051}
{"conformer": "5", "shape": "C1-C2-O3-C4 -68°; C2-O3-C4-C5 -165°", "relative_energy_ev": 0.073}

### CCO[C@@H]1C[C@]23CCC[C@@H]2NCC[C@@H]13

{"conformer": "1", "shape": "C1-C2-O3-C4 178°; C2-O3-C4-C5 175°", "relative_energy_ev": 0.000}
{"conformer": "2", "shape": "C1-C2-O3-C4 -180°; C2-O3-C4-C5 -75°", "relative_energy_ev": 0.002}
{"conformer": "3", "shape": "C1-C2-O3-C4 83°; C2-O3-C4-C5 179°", "relative_energy_ev": 0.056}
{"conformer": "4", "shape": "C1-C2-O3-C4 -179°; C2-O3-C4-C5 -74°", "relative_energy_ev": 0.069}
{"conformer": "5", "shape": "C1-C2-O3-C4 -68°; C2-O3-C4-C5 -164°", "relative_energy_ev": 0.105}